**Computed enthalpies of isomers (gas phase, 298.15 K)**

**C10H17NO2 (±0.01 eV)**

isomer	enthalpy above the lowest of these (eV)
C1C[C@H]2CC[C@@H]3NCOC[C@]23CO1	0.000
C1C[C@H]2CC[C@H]3NCOC[C@@]23CO1	0.147
C1C[C@H]2CC[C@H]3NCOC[C@]23CO1	0.271
C1C[C@H]2CC[C@@H]3NCOC[C@@]23CO1	1.013

**C11H15B (±0.02 eV)**

isomer	enthalpy above the lowest of these (eV)
C=CCCBc1ccc(C)cc1	0.000
C=C(C)BCCc1ccccc1	0.026
C=CCBCCc1ccccc1	0.186
B(Cc1ccccc1)C1CCC1	0.420

**C10H12N2 (±0.01 eV)**

isomer	enthalpy above the lowest of these (eV)
c1ccc2c(c1)N[C@H]1CCN[C@@H]21	0.000
c1ccc2c(c1)N[C@H]1CCN[C@H]21	0.845

**C5H9N5O (±0.02 eV)**

isomer	enthalpy above the lowest of these (eV)
CC(=O)Nc1nnc(CN)[nH]1	0.000
CCNC(=O)c1nnnn1C	1.034
CNc1[nH]c(N)nc1/C=N/O	1.781